Computed conformers (isolated molecules, atoms numbered as in the SMILES, hydrogens last, from a machine-learned potential, ±0.1 kcal/mol):

CSc1cccc(C(=O)NCN(C)C)c1:

| conformer | shape | relative energy (kcal/mol) |
| --- | --- | --- |
| 1 | C1-S2-C3-C4 180°; C6-C7-C8-O9 171°; C7-C8-N10-C11 173°; C8-N10-C11-N12 -106°; N10-C11-N12-C13 -168° | 0.00 |
| 2 | C1-S2-C3-C4 -176°; C6-C7-C8-O9 -26°; C7-C8-N10-C11 -177°; C8-N10-C11-N12 94°; N10-C11-N12-C13 62° | 0.12 |
| 3 | C1-S2-C3-C4 83°; C6-C7-C8-O9 -20°; C7-C8-N10-C11 -177°; C8-N10-C11-N12 96°; N10-C11-N12-C13 -63° | 0.79 |
| 4 | C1-S2-C3-C4 101°; C6-C7-C8-O9 -25°; C7-C8-N10-C11 -179°; C8-N10-C11-N12 95°; N10-C11-N12-C13 63° | 0.84 |
| 5 | C1-S2-C3-C4 -50°; C6-C7-C8-O9 -15°; C7-C8-N10-C11 -176°; C8-N10-C11-N12 97°; N10-C11-N12-C13 63° | 0.92 |

CSc1cccc(C(=O)NCOC(C)=O)c1:

| conformer | shape | relative energy (kcal/mol) |
| --- | --- | --- |
| 1 | C1-S2-C3-C4 -178°; C6-C7-C8-O9 160°; C7-C8-N10-C11 -174°; C8-N10-C11-O12 85°; N10-C11-O12-C13 68° | 0.00 |
| 2 | C1-S2-C3-C4 176°; C6-C7-C8-O9 -165°; C7-C8-N10-C11 174°; C8-N10-C11-O12 -88°; N10-C11-O12-C13 -68° | 0.02 |
| 3 | C1-S2-C3-C4 68°; C6-C7-C8-O9 -158°; C7-C8-N10-C11 174°; C8-N10-C11-O12 -86°; N10-C11-O12-C13 -68° | 1.93 |
| 4 | C1-S2-C3-C4 0°; C6-C7-C8-O9 23°; C7-C8-N10-C11 173°; C8-N10-C11-O12 -82°; N10-C11-O12-C13 176° | 3.48 |
| 5 | C1-S2-C3-C4 52°; C6-C7-C8-O9 -19°; C7-C8-N10-C11 -175°; C8-N10-C11-O12 84°; N10-C11-O12-C13 -179° | 4.33 |

CSc1cccc(C(=O)NCS)c1:

| conformer | shape | relative energy (kcal/mol) |
| --- | --- | --- |
| 1 | C1-S2-C3-C4 180°; C6-C7-C8-O9 -158°; C7-C8-N10-C11 174°; C8-N10-C11-S12 -74°; N10-C11-S12-H23 70° | 0.00 |
| 2 | C1-S2-C3-C4 0°; C6-C7-C8-O9 -23°; C7-C8-N10-C11 -174°; C8-N10-C11-S12 74°; N10-C11-S12-H23 -70° | 0.59 |
| 3 | C1-S2-C3-C4 2°; C6-C7-C8-O9 160°; C7-C8-N10-C11 -173°; C8-N10-C11-S12 75°; N10-C11-S12-H23 -70° | 0.72 |
| 4 | C1-S2-C3-C4 -108°; C6-C7-C8-O9 22°; C7-C8-N10-C11 173°; C8-N10-C11-S12 -74°; N10-C11-S12-H23 69° | 1.61 |